# Bond strengths of O=CCP(=O)(O)O, calculated (gas phase, 298.15 K, ±1.8 kJ/mol)

bond	radicals formed	bond dissociation enthalpy (kJ/mol)
O-P	O=CC[P](=O)O + [OH]	510.7
O-H	[O]P(=O)(O)CC=O + [H]	485.4
C-H	O=C[CH]P(=O)(O)O + [H]	395.2
C-H	O=[C]CP(=O)(O)O + [H]	381.3
C-P	[CH2]C=O + O=[P](O)O	356.5
C-C	[CH]=O + [CH2]P(=O)(O)O	350.7